# Bonds broken and formed (calculated, gas phase, 298.15 K, bond dissociation enthalpies in kJ/mol, ±2 kJ/mol)

NC1CCN([N+](=O)[O-])C(=O)C1 + chloromethane (CCl) -> methylamine (CN) + O=C1CC(Cl)CCN1[N+](=O)[O-]: ΔH 11.1 kJ/mol
  broken: N-C in NC1CCN([N+](=O)[O-])C(=O)C1 365.9, C-Cl in chloromethane (CCl) 349.7
  formed: N-C in methylamine (CN) 352.4, C-Cl in O=C1CC(Cl)CCN1[N+](=O)[O-] 352.1